**Enthalpies of isomers (calculated, isolated molecules, 298.15 K)**

C8H13NO2 (±0.2 kcal/mol):

| isomer | enthalpy above the lowest of these (kcal/mol) |
| --- | --- |
| O=C1N[C@@H](CCO)[C@@H]1C1CC1 | 0.0 |
| O=C1N[C@@H](CCO)[C@H]1C1CC1 | 0.5 |

C5H11NO (±0.17 kcal/mol):

| isomer | enthalpy above the lowest of these (kcal/mol) |
| --- | --- |
| CO/C=C/N(C)C | 0.0 |
| CO/C=C\N(C)C | 1.3 |

C11H9F3O2 (±0.3 kcal/mol):

| isomer | enthalpy above the lowest of these (kcal/mol) |
| --- | --- |
| O=C1O[C@@H](c2ccccc2)C[C@@H]1C(F)(F)F | 0.0 |
| O=C1O[C@@H](c2ccccc2)C[C@H]1C(F)(F)F | 0.0 |

C4H8BFO2 (±0.4 kcal/mol):

| isomer | enthalpy above the lowest of these (kcal/mol) |
| --- | --- |
| OB(O)/C=C\CCF | 0.0 |
| C=CC[C@@H](F)B(O)O | 2.7 |

C12H16F3O2P (±0.3 kcal/mol):

| isomer | enthalpy above the lowest of these (kcal/mol) |
| --- | --- |
| CP(C)[C@@H](O)[C@H](O)Cc1ccc(C(F)(F)F)cc1 | 0.0 |
| CP(C)[C@@H](O)[C@@H](O)Cc1ccc(C(F)(F)F)cc1 | 1.0 |

C11H11NO2 (±0.2 kcal/mol):

| isomer | enthalpy above the lowest of these (kcal/mol) |
| --- | --- |
| C=C(C)c1cccc(/C=C/[N+](=O)[O-])c1 | 0.0 |
| C=C(C)c1cccc(/C=C\[N+](=O)[O-])c1 | 5.3 |